Computed bond lengths and angles (gas phase, atoms numbered as in the SMILES, hydrogens last)

CN(C)[C@@H]1C(=O)NC(=O)[C@@H]1F:

bond: length (Å)
- C1-N2: 1.461
- N2-C3: 1.458
- N2-C4: 1.438
- C4-C5: 1.536
- C5=O6: 1.202
- C5-N7: 1.389
- N7-C8: 1.383
- C8=O9: 1.201
- C8-C10: 1.532
- C10-F11: 1.380
- C10-C4: 1.533

angle: value (degrees)
- C1-N2-C3: 110.3
- C1-N2-C4: 114.5
- C3-N2-C4: 112.2
- N2-C4-C5: 117.7
- N2-C4-C10: 116.2
- C5-C4-C10: 103.8
- C4-C5-O6: 128.0
- C4-C5-N7: 106.8
- O6-C5-N7: 125.2
- C5-N7-C8: 114.6
- N7-C8-O9: 126.1
- N7-C8-C10: 106.6
- O9-C8-C10: 127.3
- C8-C10-F11: 106.5

F[C@@H]1SC[C@@H]2COCC[C@H]21:

bond: length (Å)
- F1-C2: 1.386
- C2-S3: 1.819
- S3-C4: 1.824
- C4-C5: 1.519
- C5-C6: 1.518
- C6-O7: 1.417
- O7-C8: 1.418
- C8-C9: 1.524
- C9-C10: 1.518
- C10-C2: 1.516
- C10-C5: 1.520

angle: value (degrees)
- F1-C2-S3: 111.2
- F1-C2-C10: 109.9
- S3-C2-C10: 106.6
- C2-S3-C4: 94.0
- S3-C4-C5: 104.1
- C4-C5-C6: 116.4
- C4-C5-C10: 104.9
- C6-C5-C10: 109.3
- C5-C6-O7: 110.2
- C6-O7-C8: 112.4
- O7-C8-C9: 112.2
- C8-C9-C10: 108.0
- C9-C10-C2: 117.0
- C9-C10-C5: 110.7

F[C@@H]1SC[C@H]2COCC[C@@H]21:

bond: length (Å)
- F1-C2: 1.391
- C2-S3: 1.803
- S3-C4: 1.832
- C4-C5: 1.519
- C5-C6: 1.518
- C6-O7: 1.416
- O7-C8: 1.417
- C8-C9: 1.525
- C9-C10: 1.519
- C10-C2: 1.515
- C10-C5: 1.524

angle: value (degrees)
- F1-C2-S3: 111.1
- F1-C2-C10: 109.7
- S3-C2-C10: 105.5
- C2-S3-C4: 94.3
- S3-C4-C5: 105.5
- C4-C5-C6: 115.7
- C4-C5-C10: 105.9
- C6-C5-C10: 109.4
- C5-C6-O7: 110.2
- C6-O7-C8: 112.1
- O7-C8-C9: 112.3
- C8-C9-C10: 108.2
- C9-C10-C2: 117.2
- C9-C10-C5: 110.4

F[C@@H]1SC[C@H]2COCC[C@H]21:

bond: length (Å)
- F1-C2: 1.393
- C2-S3: 1.798
- S3-C4: 1.824
- C4-C5: 1.529
- C5-C6: 1.523
- C6-O7: 1.414
- O7-C8: 1.417
- C8-C9: 1.519
- C9-C10: 1.526
- C10-C2: 1.515
- C10-C5: 1.532

angle: value (degrees)
- F1-C2-S3: 111.1
- F1-C2-C10: 108.8
- S3-C2-C10: 106.9
- C2-S3-C4: 94.1
- S3-C4-C5: 106.8
- C4-C5-C6: 112.6
- C4-C5-C10: 106.7
- C6-C5-C10: 111.0
- C5-C6-O7: 112.0
- C6-O7-C8: 111.2
- O7-C8-C9: 111.1
- C8-C9-C10: 109.9
- C9-C10-C2: 112.4
- C9-C10-C5: 110.7